Enthalpies of isomers (computed, isolated molecules, 298.15 K)

C6H11NSi (±0.8 kJ/mol)

isomer                        enthalpy above the lowest of these (kJ/mol)
N#C[C@@H]1CC[C@@H]([SiH3])C1  0.0
N#C[C@@H]1CC[C@H]([SiH3])C1   1.6

C11H15OP (±2 kJ/mol)

isomer                           enthalpy above the lowest of these (kJ/mol)
C=C(C)c1cccc(P(C)(C)=O)c1        0.0
C=CCc1cccc(P(C)(C)=O)c1          17.9
CP(C)(=O)c1cccc(C2CC2)c1         38.4
CP(C)(=O)c1ccc(C2CC2)cc1         39.3
CC(=O)c1cc(C)cc(P(C)C)c1         82.5
CC(=O)[C@@H](c1ccccc1)P(C)C      95.2
CC(=O)Cc1ccc(P(C)C)cc1           98.6
CP(C)c1cccc(/C=C/CO)c1           167.7
CO/C=C/c1cccc(P(C)C)c1           194.0
CP(C)Cc1cccc([C@@H]2CO2)c1       207.4
CP(C)[C@@H](c1ccccc1)[C@@H]1CO1  216.9

C5H9BrSi (±1.4 kJ/mol)

isomer                       enthalpy above the lowest of these (kJ/mol)
[SiH3][C@@H]1C[C@H]1/C=C\Br  0.0
[SiH3]/C(=C/Br)C1CC1         1.8

C13H14N4O4S2 (±4 kJ/mol)

isomer                                                enthalpy above the lowest of these (kJ/mol)
CNc1cc(C(=O)Nc2cnsc2)cc(C(=O)CS(C)(=O)=O)n1           0.0
C=C[C@]1(OCc2nnns2)OC[C@@H](CC(=O)c2ccsn2)CO1         262.0
N#CNS(=O)(=O)[C@@]1(C=O)CCCS[C@](O)(C#Cc2cnc[nH]2)C1  297.4

C10H18O3Si (±1 kJ/mol)

isomer                                 enthalpy above the lowest of these (kJ/mol)
C[Si](C)(C)C[C@@H](O)[C@H](O)c1ccco1   0.0
C[Si](C)(C)C[C@@H](O)[C@@H](O)c1ccco1  3.9

C10H8F3NOSi (±3 kJ/mol)

isomer                              enthalpy above the lowest of these (kJ/mol)
FC(F)(F)c1ccc(-c2cc([SiH3])no2)cc1  0.0
FC(F)(F)c1ccc(-c2cc([SiH3])on2)cc1  1.4

C9H15NO3 (±1 kJ/mol)

isomer                           enthalpy above the lowest of these (kJ/mol)
CC(=O)N[C@@H](O)/C=C/C(=O)C(C)C  0.0
CC(=O)N[C@@H](O)/C=C\C(=O)C(C)C  3.4

C10H17P (±0.9 kJ/mol)

isomer                enthalpy above the lowest of these (kJ/mol)
CC/C=C/C=C/C=C/P(C)C  0.0
CC/C=C/C=C/C=C\P(C)C  3.5
CC/C=C/C=C\C=C\P(C)C  6.1
CC/C=C/C=C\C=C/P(C)C  12.5